Bond dissociation enthalpy by substituent (calculated, isolated molecules, 298.15 K, ±0.6 kcal/mol)

substituent      molecule                     product                              bond dissociation enthalpy (kcal/mol)
methylsulfonyl   C=CC(OC(=O)CC=O)S(C)(=O)=O   C=C[C](OC(=O)CC=O)S(C)(=O)=O + [H]   86.5
hydroxy          C=CC(O)OC(=O)CC=O            C=C[C](O)OC(=O)CC=O + [H]            86.2
H                C=CCOC(=O)CC=O               C=C[CH]OC(=O)CC=O + [H]              83.8
2-oxopropyl      C=CC(CC(C)=O)OC(=O)CC=O      C=C[C](CC(C)=O)OC(=O)CC=O + [H]      85.4
methoxycarbonyl  C=CC(OC(=O)CC=O)C(=O)OC      C=C[C](OC(=O)CC=O)C(=O)OC + [H]      81.5
4-aminophenyl    C=CC(OC(=O)CC=O)c1ccc(N)cc1  C=C[C](OC(=O)CC=O)c1ccc(N)cc1 + [H]  79.5
fluoromethyl     C=CC(CF)OC(=O)CC=O           C=C[C](CF)OC(=O)CC=O + [H]           85.4
dimethylamino    C=CC(OC(=O)CC=O)N(C)C        C=C[C](OC(=O)CC=O)N(C)C + [H]        84.5
bromo            C=CC(Br)OC(=O)CC=O           C=C[C](Br)OC(=O)CC=O + [H]           88.2